# Geometry, computed (gas phase, Å, at the energy minimum)

17
C6H9ClO
C -0.453 1.404 -0.650
H 1.516 1.109 1.103
H 2.466 -0.874 1.985
H 2.141 -2.946 0.618
H -2.937 1.820 -0.248
C -1.590 1.506 -1.611
C 0.028 0.240 -0.192
O -2.677 2.246 -1.068
H -1.291 2.055 -2.503
H -0.031 2.340 -0.298
H 0.541 -2.393 0.103
C 1.670 -0.961 1.256
Cl 0.551 -3.182 2.316
H -0.422 -0.679 -0.549
H -1.909 0.507 -1.921
C 1.277 -2.349 0.897
C 1.120 0.159 0.762

Structure: OC/C=C/C=C\CCl

17
C6H9ClO
H -0.693 1.021 1.725
C -1.395 -2.702 0.083
H 0.835 2.748 -1.682
C -0.231 0.888 0.754
C -0.440 -0.411 0.136
C 1.197 1.928 -1.064
H 1.045 1.004 -1.623
C -1.175 -1.374 0.708
H -0.911 -2.776 -0.885
C 0.471 1.912 0.242
H -1.640 -1.204 1.673
O 2.585 2.185 -0.883
Cl -0.706 -4.006 1.112
H 0.022 -0.613 -0.823
H 0.560 2.820 0.826
H 2.929 1.520 -0.283
H -2.451 -2.939 -0.017

Structure: OC/C=C\C=C\CCl

22
C7H12O2S
C 0.626 2.229 2.478
C -0.259 -0.303 -1.896
H -0.981 -0.461 -2.695
C 0.457 1.139 -0.071
C 0.218 -0.283 0.416
H 1.649 2.527 2.261
H -1.683 -0.803 -0.354
O -0.817 -3.080 0.673
H -0.300 -2.631 1.350
H 0.710 -0.671 -2.243
O 0.700 -0.767 1.417
H 1.529 1.347 -0.065
C -0.415 -2.519 -0.559
C -0.148 1.171 -1.482
H -1.006 -3.006 -1.334
H 0.609 1.223 2.888
C -0.637 -1.019 -0.599
H 0.193 2.925 3.193
S -0.387 2.332 0.993
H 0.641 -2.731 -0.762
H 0.447 1.768 -2.168
H -1.146 1.611 -1.440

Structure: CS[C@@H]1CC[C@@H](CO)C1=O

22
C7H12O2S
C 0.673 -1.067 -0.592
C 0.817 -1.672 0.802
S -0.993 -1.455 -1.214
C -0.936 -0.656 -2.826
O 0.857 1.286 -1.176
O -0.223 3.024 0.858
H 1.418 -1.378 -1.322
H -1.574 1.446 0.823
H 0.375 -0.781 2.759
C 0.075 -0.686 1.718
H -0.876 1.881 2.386
H 0.126 2.886 -0.030
H 1.876 -1.699 1.065
H -1.898 -0.852 -3.294
H -0.144 -1.085 -3.435
H 1.347 1.062 1.557
H 0.430 -2.688 0.860
C 0.683 0.427 -0.335
H -1.000 -0.862 1.659
C -0.654 1.765 1.326
H -0.786 0.415 -2.725
C 0.407 0.689 1.137

Structure: CS[C@@H]1CC[C@H](CO)C1=O

21
C7H12FN
N -0.236 -1.248 -0.296
H 0.908 -2.427 0.973
H -1.969 -1.580 0.917
C -0.464 0.135 -0.714
H 2.148 1.463 0.360
H 1.647 -0.886 0.547
H -1.248 -3.008 0.155
H -2.162 -1.857 -0.824
H 1.557 0.068 -1.514
H 1.584 2.774 -0.656
H -1.250 0.096 -1.469
C 0.093 1.991 0.699
H 0.553 1.345 -2.180
C 1.286 1.830 -0.201
H 0.337 -0.935 1.741
F -2.005 0.944 1.025
C 0.707 -1.371 0.802
C 0.806 0.815 -1.264
C -0.832 1.091 0.389
H 0.012 2.712 1.498
C -1.471 -1.951 0.012

Structure: CN(C)[C@@H]1CCC=C1F